Calculated positions (Å), relaxed molecules. Atoms in the order of the SMILES, hydrogens last

C1: at (0.81, -3.00, -0.01)
C2: at (0.98, -2.06, 0.92)
C3: at (0.32, -0.72, 0.93)
O4: at (-0.57, -0.63, -0.20)
C5: at (-1.79, -0.12, 0.02)
O6: at (-2.19, 0.28, 1.08)
C7: at (-2.59, -0.12, -1.27)
N8: at (-3.93, 0.41, -1.16)
C9: at (1.35, 0.39, 0.85)
C10: at (0.90, 1.86, 0.69)
C11: at (2.13, 2.08, -0.22)
C12: at (2.19, 0.55, -0.43)
H13: at (0.14, -2.86, -0.84)
H14: at (1.34, -3.94, 0.06)
H15: at (1.66, -2.23, 1.74)
H16: at (-0.27, -0.60, 1.83)
H17: at (-2.63, -1.15, -1.63)
H18: at (-2.03, 0.44, -2.01)
H19: at (-4.45, -0.11, -0.46)
H20: at (-3.90, 1.36, -0.82)
H21: at (2.01, 0.30, 1.72)
H22: at (0.80, 2.46, 1.59)
H23: at (-0.03, 1.92, 0.12)
H24: at (2.98, 2.44, 0.36)
H25: at (2.00, 2.71, -1.09)
H26: at (3.17, 0.08, -0.46)
H27: at (1.61, 0.25, -1.30)

Bonds of each atom but hydrogen, with their lengths:
C1: C2 1.33, H13 1.08, H14 1.08
C2: C1 1.33, C3 1.49, H15 1.08
C3: C2 1.49, O4 1.44, C9 1.52, H16 1.08
O4: C3 1.44, C5 1.34
C5: O4 1.34, O6 1.20, C7 1.52
O6: C5 1.20
C7: C5 1.52, N8 1.45, H17 1.09, H18 1.08
N8: C7 1.45, H19 1.02, H20 1.01
C9: C3 1.52, C10 1.55, C12 1.54, H21 1.10
C10: C9 1.55, C11 1.55, H22 1.09, H23 1.09
C11: C10 1.55, C12 1.55, H24 1.09, H25 1.08
C12: C9 1.54, C11 1.55, H26 1.09, H27 1.09

Double bonds: C1=C2, C5=O6

C3 [C@H]: H16, O4, C9 anticlockwise seen from C2

SMILES: C=C[C@H](OC(=O)CN)C1CCC1

---

C1: at (3.24, 1.58, -0.43)
C2: at (2.52, 0.51, -0.75)
C3: at (2.04, -0.50, 0.24)
O4: at (0.64, -0.70, 0.18)
C5: at (-0.08, 0.40, 0.69)
C6: at (-1.55, 0.17, 0.51)
C7: at (-2.09, -0.89, -0.06)
C8: at (-3.56, -1.07, -0.20)
Cl9: at (-4.04, -1.10, -1.93)
H10: at (3.51, 1.79, 0.60)
H11: at (3.58, 2.28, -1.18)
H12: at (2.25, 0.32, -1.78)
H13: at (2.48, -1.48, 0.03)
H14: at (2.34, -0.21, 1.26)
H15: at (0.21, 1.32, 0.17)
H16: at (0.15, 0.54, 1.75)
H17: at (-2.18, 0.97, 0.90)
H18: at (-1.45, -1.68, -0.46)
H19: at (-4.11, -0.25, 0.26)
H20: at (-3.90, -2.01, 0.21)

Bonds of each atom but hydrogen, with their lengths:
C1: C2 1.33, H10 1.09, H11 1.08
C2: C1 1.33, C3 1.49, H12 1.08
C3: C2 1.49, O4 1.42, H13 1.09, H14 1.10
O4: C3 1.42, C5 1.41
C5: O4 1.41, C6 1.50, H15 1.10, H16 1.09
C6: C5 1.50, C7 1.32, H17 1.09
C7: C6 1.32, C8 1.49, H18 1.09
C8: C7 1.49, Cl9 1.80, H19 1.09, H20 1.08
Cl9: C8 1.80

Double bonds: C1=C2, C6=C7

C6=C7 E: C5 and C8 on opposite sides

SMILES: C=CCOC/C=C/CCl